## Calculated conformers of O=C(O)CC(=O)NCOC(F)(F)F (gas phase, atoms numbered as in the SMILES, hydrogens last, ±0.004 eV)

{"conformer": "1", "shape": "O1-C2-O3-H14 1°; O1-C2-C4-C5 3°; C2-C4-C5-O6 179°; C4-C5-N7-C8 -176°; C5-N7-C8-O9 90°; hydrogen bond N7-H···O1 1.93 Å", "relative_energy_ev": 0.000}
{"conformer": "2", "shape": "O1-C2-O3-H14 -1°; O1-C2-C4-C5 -33°; C2-C4-C5-O6 -152°; C4-C5-N7-C8 -177°; C5-N7-C8-O9 87°; hydrogen bond N7-H···O1 1.96 Å", "relative_energy_ev": 0.025}
{"conformer": "3", "shape": "O1-C2-O3-H14 -175°; O1-C2-C4-C5 153°; C2-C4-C5-O6 35°; C4-C5-N7-C8 -171°; C5-N7-C8-O9 89°; hydrogen bond O3-H···O6 1.76 Å", "relative_energy_ev": 0.099}
{"conformer": "4", "shape": "O1-C2-O3-H14 -180°; O1-C2-C4-C5 179°; C2-C4-C5-O6 1°; C4-C5-N7-C8 11°; C5-N7-C8-O9 77°; hydrogen bond O3-H···O6 1.70 Å", "relative_energy_ev": 0.179}